**Vibrations (calculated, isolated molecules, harmonic)**

CCC(=O)N(C)CSC, C6H13NOS:

Frequencies (harmonic, cm-1): 27, 57, 81, 88, 117, 160, 176, 214, 226, 252, 334, 358, 404, 532, 576, 600, 711, 759, 770, 827, 879, 974, 977, 1017, 1036, 1093, 1104, 1147, 1156, 1222, 1297, 1301, 1330, 1362, 1371, 1422, 1449, 1452, 1472, 1474, 1484, 1489, 1499, 1504, 1509, 1538, 1717, 3028, 3038, 3052, 3058, 3060, 3078, 3092, 3135, 3144, 3147, 3152, 3155, 3184
Zero-point energy: 118.5 kcal/mol
Entropy at 298.15 K (vibrations below 60 cm^-1 counted as 60): 451.2 J/(mol K)
Rotational constants (GHz): 2.399, 0.806, 0.690

OCc1cncc2ccccc12, C10H9NO:

Frequencies (harmonic, cm-1): 93, 109, 169, 189, 251, 298, 343, 421, 432, 468, 499, 527, 558, 632, 666, 721, 765, 798, 811, 878, 895, 922, 966, 979, 986, 1005, 1038, 1051, 1090, 1129, 1170, 1185, 1206, 1254, 1281, 1302, 1351, 1379, 1412, 1418, 1430, 1455, 1488, 1518, 1546, 1618, 1632, 1671, 3031, 3093, 3146, 3166, 3179, 3190, 3204, 3214, 3834
Zero-point energy: 105.9 kcal/mol
Entropy at 298.15 K (vibrations below 60 cm^-1 counted as 60): 397.0 J/(mol K)
Rotational constants (GHz): 1.379, 0.958, 0.586

CN(C)c1cc(Cc2ccccc2)c(C#N)o1, C14H14N2O:

Frequencies (harmonic, cm-1): 12, 20, 40, 57, 107, 113, 153, 154, 194, 209, 228, 263, 296, 342, 362, 377, 410, 451, 479, 488, 560, 574, 603, 618, 629, 682, 700, 711, 745, 758, 810, 836, 859, 923, 933, 944, 988, 1006, 1019, 1022, 1050, 1085, 1089, 1109, 1130, 1165, 1173, 1178, 1199, 1205, 1227, 1242, 1274, 1292, 1329, 1345, 1365, 1386, 1445, 1455, 1472, 1484, 1491, 1498, 1505, 1511, 1521, 1533, 1624, 1634, 1652, 1657, 2263, 2992, 2999, 3045, 3093, 3099, 3111, 3144, 3168, 3169, 3170, 3186, 3196, 3208, 3272
Zero-point energy: 157.4 kcal/mol
Entropy at 298.15 K (vibrations below 60 cm^-1 counted as 60): 529.7 J/(mol K)
Rotational constants (GHz): 0.660, 0.297, 0.235

C=CO[C@H](/C=C/CC#N)CF, C8H10FNO:

Frequencies (harmonic, cm-1): 36, 76, 84, 91, 132, 154, 197, 234, 248, 276, 340, 357, 408, 468, 581, 627, 708, 739, 790, 840, 850, 881, 968, 985, 989, 994, 1003, 1061, 1081, 1136, 1154, 1240, 1242, 1286, 1287, 1306, 1342, 1359, 1368, 1391, 1432, 1448, 1473, 1501, 1681, 1732, 2302, 3029, 3053, 3066, 3089, 3127, 3155, 3180, 3186, 3210, 3274
Zero-point energy: 104.7 kcal/mol
Entropy at 298.15 K (vibrations below 60 cm^-1 counted as 60): 451.8 J/(mol K)
Rotational constants (GHz): 1.496, 0.611, 0.483

C=C=Cc1ccc(N)cc1, C9H9N:

Frequencies (harmonic, cm-1): 50, 105, 143, 277, 287, 299, 316, 394, 405, 415, 487, 592, 603, 630, 651, 741, 791, 828, 844, 857, 871, 893, 954, 974, 1018, 1032, 1081, 1096, 1145, 1196, 1224, 1306, 1312, 1356, 1378, 1464, 1490, 1560, 1631, 1656, 1673, 2004, 3128, 3146, 3168, 3170, 3184, 3188, 3210, 3567, 3670
Zero-point energy: 96.4 kcal/mol
Entropy at 298.15 K (vibrations below 60 cm^-1 counted as 60): 392.6 J/(mol K)
Rotational constants (GHz): 4.231, 0.696, 0.601